**Reaction enthalpies from bond strengths (calculated, isolated molecules, 298.15 K, bond dissociation enthalpies in kcal/mol, ±0.5 kcal/mol)**

CN(C)C1CC(N)C(=O)O1 + [H][H] (hydrogen) -> N (ammonia) + CN(C)C1CCC(=O)O1; broken N-C in CN(C)C1CC(N)C(=O)O1 80.6, H-H in [H][H] (hydrogen) 104.1; formed N-H in N (ammonia) 107.2, C-H in CN(C)C1CCC(=O)O1 94.5; ΔH 184.7 - 201.7 = -17.0 kcal/mol

Clc1ccc(C2CCC(c3ccco3)C2)cc1 + BrBr (bromine) -> Clc1ccc(Br)cc1 + BrC1CCC(c2ccco2)C1; broken C-C in Clc1ccc(C2CCC(c3ccco3)C2)cc1 100.4, Br-Br in BrBr (bromine) 46.0; formed C-Br in Clc1ccc(Br)cc1 82.1, C-Br in BrC1CCC(c2ccco2)C1 69.7; ΔH 146.4 - 151.8 = -5.4 kcal/mol

O=COCCBr + O (water) -> OCCBr + O=CO (formic acid); broken C-O in O=COCCBr 88.6, O-H in O (water) 118.6; formed C-O in OCCBr 93.0, O-H in O=CO (formic acid) 112.0; ΔH 207.2 - 205.0 = 2.2 kcal/mol

O=CCC=CC(=O)CF + Br (hydrogen bromide) -> O=CCC=CBr + O=CCF; broken C-C in O=CCC=CC(=O)CF 97.4, Br-H in Br (hydrogen bromide) 87.2; formed C-Br in O=CCC=CBr 81.3, C-H in O=CCF 90.0; ΔH 184.6 - 171.3 = 13.3 kcal/mol

N#CCNS(=O)(=O)CF + S (hydrogen sulfide) -> O=S(=O)(CF)NCS + C#N (hydrogen cyanide); broken C-C in N#CCNS(=O)(=O)CF 111.2, S-H in S (hydrogen sulfide) 90.9; formed C-S in O=S(=O)(CF)NCS 70.2, C-H in C#N (hydrogen cyanide) 126.3; ΔH 202.1 - 196.5 = 5.6 kcal/mol